## Enthalpies of isomers, calculated (gas phase, 298.15 K)

### C15H14FNO (±3 kJ/mol)

isomer,relative enthalpy (kJ/mol)
Cc1ccc(C/C(=N\O)c2ccc(F)cc2)cc1,195.1
Nc1ccc([C@H](C=O)Cc2ccc(F)cc2)cc1,75.3
CC(=O)NCc1cccc(-c2ccc(F)cc2)c1,8.0
O=C(N[C@H](F)Cc1ccccc1)c1ccccc1,0.0

### C11H14N2Si (±3 kJ/mol)

isomer,relative enthalpy (kJ/mol)
C[Si](C)(C)c1ccc2nnccc2c1,88.9
C[Si](C)(C)c1ccnc2ccncc12,6.6
C[Si](C)(C)c1ncnc2ccccc12,0.0

### C13H14F3NS (±3 kJ/mol)

isomer,relative enthalpy (kJ/mol)
C=C[C@H](N/C=C\SC)c1ccc(C(F)(F)F)cc1,11.3
C=C[C@H](N/C=C\c1ccc(C(F)(F)F)cc1)SC,0.0

### C9H13NO4 (±1 kJ/mol)

isomer,relative enthalpy (kJ/mol)
CC(=O)NCC(=O)/C=C\COC(C)=O,4.9
CC(=O)NCC(=O)/C=C/COC(C)=O,0.0

### C6H11NO3 (±0.8 kJ/mol)

isomer,relative enthalpy (kJ/mol)
COOC/C=C\CC(N)=O,3.8
COOC/C=C/CC(N)=O,0.0

### C6H12BrO5P (±1 kJ/mol)

isomer,relative enthalpy (kJ/mol)
COP(=O)(OC)O[C@H]1C[C@H](Br)CO1,0.3
COP(=O)(OC)O[C@H]1C[C@@H](Br)CO1,0.0

### C8H14N2O3 (±1 kJ/mol)

isomer,relative enthalpy (kJ/mol)
CN1CO[C@H]2CCCC[C@@]21[N+](=O)[O-],21.9
CN1CO[C@H]2CCCC[C@]21[N+](=O)[O-],0.0

### C6H4O3S (±1.9 kJ/mol)

isomer,relative enthalpy (kJ/mol)
O=C(S)C(=O)c1ccco1,104.1
O=C(O)C(=O)c1cccs1,4.9
O=Cc1cscc1C(=O)O,1.3
O=Cc1ccc(C(=O)O)s1,0.0